Calculated geometry (gas phase, Å, at the energy minimum)

13
C3H5BBrNO2
H 0.121 2.067 1.109
H -0.070 0.149 -1.670
C 1.484 0.811 -0.468
O -2.085 -0.047 0.234
Br 0.976 -1.809 1.448
O -0.763 1.692 1.103
H -2.745 0.321 0.826
C 0.481 -1.458 -0.398
N 2.402 1.491 -0.281
C 0.261 0.033 -0.632
B -0.903 0.610 0.306
H -0.442 -1.999 -0.571
H 1.283 -1.861 -1.006

Structure: N#C[C@@H](CBr)B(O)O

13
C4H5BrN2O
H 0.386 -0.453 2.437
N -0.211 0.408 -1.913
O -1.680 1.208 -0.385
C 0.860 -1.356 -0.113
H 0.609 -0.142 -2.093
N 1.723 -1.995 -0.543
H -0.753 0.833 1.931
H -1.086 -1.186 0.588
C -0.775 0.463 -0.692
Br 1.585 1.437 1.373
H -0.510 1.082 -2.595
C 0.097 0.225 1.642
C -0.245 -0.525 0.363

Structure: N#C[C@@H](CBr)C(N)=O

19
C9H7BrClN
C 1.135 -0.731 -2.080
C -1.941 -0.241 1.150
C -1.943 1.109 1.476
Cl -3.313 1.785 2.286
H -0.825 -1.833 0.262
H 1.077 2.004 0.268
N 2.101 -2.917 0.322
H -0.882 2.969 1.434
Br 0.854 0.976 -2.947
C 1.429 -0.547 -0.586
H 2.288 0.118 -0.481
C 0.235 1.373 0.517
C -0.837 -0.778 0.501
H 1.969 -1.202 -2.589
C -0.863 1.923 1.168
C 1.818 -1.861 -0.056
H -2.787 -0.859 1.408
H 0.230 -1.312 -2.228
C 0.255 0.024 0.177

Structure: N#C[C@@H](CBr)c1ccc(Cl)cc1